Vibrations, computed (gas phase, harmonic)

**CC(=O)N1CC[C@](/C=N/O)(B(O)O)C1, C7H13BN2O4**

Harmonic vibrations (cm^-1): 22, 32, 72, 97, 129, 162, 166, 181, 209, 222, 228, 253, 308, 355, 374, 391, 429, 453, 496, 537, 571, 596, 628, 681, 706, 744, 794, 818, 891, 944, 965, 984, 1001, 1014, 1032, 1042, 1058, 1066, 1096, 1119, 1145, 1195, 1218, 1250, 1265, 1287, 1301, 1329, 1368, 1380, 1388, 1426, 1431, 1455, 1461, 1484, 1494, 1498, 1523, 1533, 1703, 1724, 3012, 3036, 3049, 3052, 3088, 3095, 3095, 3110, 3118, 3172, 3644, 3842, 3846
Zero-point energy: 137.1 kcal/mol
Entropy at 298.15 K (vibrations below 60 cm^-1 counted as 60): 501.0 J/(mol K)
Rotational constants (GHz): 1.232, 0.402, 0.365

**OCC[C@]1(Cl)Cc2nc(NO)sc2C1, C8H11ClN2O2S**

Harmonic vibrations (cm^-1): 39, 52, 74, 100, 136, 156, 188, 214, 243, 254, 281, 299, 325, 375, 377, 414, 441, 484, 531, 565, 593, 617, 633, 694, 709, 759, 831, 851, 872, 939, 956, 992, 1012, 1063, 1083, 1090, 1134, 1140, 1176, 1202, 1240, 1246, 1269, 1278, 1303, 1334, 1344, 1386, 1397, 1416, 1446, 1461, 1466, 1480, 1488, 1527, 1554, 1601, 3020, 3027, 3036, 3058, 3071, 3088, 3113, 3130, 3521, 3822, 3857
Zero-point energy: 121.3 kcal/mol
Entropy at 298.15 K (vibrations below 60 cm^-1 counted as 60): 494.0 J/(mol K)
Rotational constants (GHz): 1.369, 0.271, 0.256

**O=C1OC[C@H](C(F)F)[C@@H]1Cl, C5H5ClF2O2**

Harmonic vibrations (cm^-1): 66, 79, 134, 171, 193, 223, 328, 406, 434, 546, 569, 653, 693, 724, 794, 878, 944, 1039, 1073, 1103, 1116, 1147, 1177, 1198, 1238, 1242, 1287, 1317, 1331, 1398, 1409, 1460, 1527, 1866, 3062, 3072, 3129, 3162, 3172
Zero-point energy: 64.8 kcal/mol
Entropy at 298.15 K (vibrations below 60 cm^-1 counted as 60): 398.5 J/(mol K)
Rotational constants (GHz): 1.784, 0.848, 0.678

**CC[C@H](Nc1cnc(Br)nn1)c1nccnn1, C9H10BrN7**

Harmonic vibrations (cm^-1): 22, 48, 61, 72, 77, 79, 145, 161, 210, 227, 242, 295, 316, 336, 371, 383, 406, 443, 477, 523, 561, 606, 636, 643, 677, 746, 783, 792, 811, 856, 873, 893, 915, 940, 1007, 1013, 1022, 1047, 1074, 1093, 1105, 1112, 1120, 1169, 1202, 1212, 1254, 1287, 1294, 1320, 1329, 1376, 1384, 1398, 1421, 1431, 1463, 1496, 1507, 1511, 1514, 1571, 1582, 1599, 1623, 3037, 3042, 3066, 3100, 3121, 3126, 3160, 3182, 3210, 3585
Zero-point energy: 125.5 kcal/mol
Entropy at 298.15 K (vibrations below 60 cm^-1 counted as 60): 533.1 J/(mol K)
Rotational constants (GHz): 1.223, 0.124, 0.120